# Deprotonation enthalpies (computed, isolated molecules, 298.15 K, ±0.02 eV)

## NC(=O)c1cccc(NC(=O)CO)c1

{"ion_formed": "NC(=O)c1cccc([N-]C(=O)CO)c1", "atom": "N", "deprotonation_enthalpy_ev": 14.441}
{"ion_formed": "[NH-]C(=O)c1cccc(NC(=O)CO)c1", "atom": "N", "deprotonation_enthalpy_ev": 15.084}
{"ion_formed": "NC(=O)c1cccc(NC(=O)[CH-]O)c1", "atom": "C", "deprotonation_enthalpy_ev": 15.563}

## O=CC(C=Cc1ccncc1)C1CC1

{"ion_formed": "O=C[C-](C=Cc1ccncc1)C1CC1", "atom": "C", "deprotonation_enthalpy_ev": 14.420}

## CS(=O)(=O)CNC(=O)OCCc1ccccc1

{"ion_formed": "CS(=O)(=O)C[N-]C(=O)OCCc1ccccc1", "atom": "N", "deprotonation_enthalpy_ev": 14.778}
{"ion_formed": "[CH2-]S(=O)(=O)CNC(=O)OCCc1ccccc1", "atom": "C", "deprotonation_enthalpy_ev": 15.496}
{"ion_formed": "CS(=O)(=O)[CH-]NC(=O)OCCc1ccccc1", "atom": "C", "deprotonation_enthalpy_ev": 15.615}

## C=CCOC=CCO

{"ion_formed": "C=CCOC=CC[O-]", "atom": "O", "deprotonation_enthalpy_ev": 16.198}

## C#Cc1cncc(S)c1

{"ion_formed": "C#Cc1cncc([S-])c1", "atom": "S", "deprotonation_enthalpy_ev": 14.325}
{"ion_formed": "[C-]#Cc1cncc(S)c1", "atom": "C", "deprotonation_enthalpy_ev": 15.775}

## C=CCCC(=O)C=CF

{"ion_formed": "C=CC[CH-]C(=O)C=CF", "atom": "C", "deprotonation_enthalpy_ev": 15.380}

## CC(CCO)c1c[nH]nn1

{"ion_formed": "CC(CCO)c1c[n-]nn1", "atom": "N", "deprotonation_enthalpy_ev": 14.464}
{"ion_formed": "CC(CC[O-])c1c[nH]nn1", "atom": "O", "deprotonation_enthalpy_ev": 15.850}

## C=CC(O)OC(=O)CNC(C)=O

{"ion_formed": "C=CC(O)OC(=O)C[N-]C(C)=O", "atom": "N", "deprotonation_enthalpy_ev": 15.033}
{"ion_formed": "C=CC(O)OC(=O)[CH-]NC(C)=O", "atom": "C", "deprotonation_enthalpy_ev": 15.170}
{"ion_formed": "C=CC(O)OC(=O)CNC([CH2-])=O", "atom": "C", "deprotonation_enthalpy_ev": 15.974}